Computed conformers (isolated molecules, atoms numbered as in the SMILES, hydrogens last, ±0.4 kJ/mol)

COC(=O)CCCCCNC(C)=O

conformer,shape,ΔE (kJ/mol)
1,C1-O2-C3-O4 -1°; O2-C3-C5-C6 165°; C3-C5-C6-C7 -71°; C5-C6-C7-C8 164°; C6-C7-C8-C9 -60°; hydrogen bond N10-H···O4 2.11 Å,0.0
2,C1-O2-C3-O4 -5°; O2-C3-C5-C6 -98°; C3-C5-C6-C7 -75°; C5-C6-C7-C8 171°; C6-C7-C8-C9 -69°,2.9
3,C1-O2-C3-O4 -1°; O2-C3-C5-C6 -79°; C3-C5-C6-C7 -51°; C5-C6-C7-C8 -63°; C6-C7-C8-C9 160°; hydrogen bond N10-H···O4 2.11 Å,6.7
4,C1-O2-C3-O4 -1°; O2-C3-C5-C6 163°; C3-C5-C6-C7 -69°; C5-C6-C7-C8 -177°; C6-C7-C8-C9 179°,15.6
5,C1-O2-C3-O4 2°; O2-C3-C5-C6 -163°; C3-C5-C6-C7 65°; C5-C6-C7-C8 59°; C6-C7-C8-C9 173°,16.2

O=S(=O)(N[C@@H]1CCN1)c1ncncn1

conformer,shape,ΔE (kJ/mol)
1,O1-S2-N4-C5 40°; S2-N4-C5-C6 -148°; O1-S2-C9-N10 110°,0.0
2,O1-S2-N4-C5 174°; S2-N4-C5-C6 -144°; O1-S2-C9-N10 -32°,0.1
3,O1-S2-N4-C5 -40°; S2-N4-C5-C6 -94°; O1-S2-C9-N10 -35°,4.0
4,O1-S2-N4-C5 -174°; S2-N4-C5-C6 -101°; O1-S2-C9-N10 87°,4.0
5,O1-S2-N4-C5 -166°; S2-N4-C5-C6 -118°; O1-S2-C9-N10 41°,4.5

CN(C)[C@@H]1CNC1=O

conformer,shape,ΔE (kJ/mol)
1,C1-N2-C4-C5 -73°,0.0
2,C1-N2-C4-C5 -174°,1.6

C[C@@H](c1ccccc1)c1ccc(O[C@@H](C)NN)c(S)c1

conformer,shape,ΔE (kJ/mol)
1,C1-C2-C3-C4 80°; C1-C2-C9-C10 -18°; C11-C12-O13-C14 57°; C12-O13-C14-C15 106°; O13-C14-N16-N17 61°,0.0
2,C1-C2-C3-C4 78°; C1-C2-C9-C10 -13°; C11-C12-O13-C14 -30°; C12-O13-C14-C15 104°; O13-C14-N16-N17 62°,0.2
3,C1-C2-C3-C4 12°; C1-C2-C9-C10 101°; C11-C12-O13-C14 55°; C12-O13-C14-C15 109°; O13-C14-N16-N17 61°,1.3
4,C1-C2-C3-C4 77°; C1-C2-C9-C10 -19°; C11-C12-O13-C14 52°; C12-O13-C14-C15 109°; O13-C14-N16-N17 61°,1.9
5,C1-C2-C3-C4 17°; C1-C2-C9-C10 97°; C11-C12-O13-C14 95°; C12-O13-C14-C15 163°; O13-C14-N16-N17 -61°,7.0

C[C@@H](c1ccccc1)c1ccc(O[C@H](C)NN)c(S)c1

conformer,shape,ΔE (kJ/mol)
1,C1-C2-C3-C4 78°; C1-C2-C9-C10 167°; C11-C12-O13-C14 25°; C12-O13-C14-C15 -97°; O13-C14-N16-N17 -54°,0.0
2,C1-C2-C3-C4 16°; C1-C2-C9-C10 -74°; C11-C12-O13-C14 56°; C12-O13-C14-C15 -177°; O13-C14-N16-N17 59°,0.3
3,C1-C2-C3-C4 9°; C1-C2-C9-C10 101°; C11-C12-O13-C14 40°; C12-O13-C14-C15 179°; O13-C14-N16-N17 51°,0.4
4,C1-C2-C3-C4 -105°; C1-C2-C9-C10 167°; C11-C12-O13-C14 74°; C12-O13-C14-C15 52°; O13-C14-N16-N17 -47°,2.0
5,C1-C2-C3-C4 76°; C1-C2-C9-C10 168°; C11-C12-O13-C14 -64°; C12-O13-C14-C15 -70°; O13-C14-N16-N17 56°,9.3

CC#CCC(=O)CCc1ccccc1

conformer,shape,ΔE (kJ/mol)
1,C3-C4-C5-O6 112°; C4-C5-C7-C8 142°; C5-C7-C8-C9 -71°; C7-C8-C9-C10 91°,0.0
2,C3-C4-C5-O6 139°; C4-C5-C7-C8 -158°; C5-C7-C8-C9 72°; C7-C8-C9-C10 81°,3.3
3,C3-C4-C5-O6 125°; C4-C5-C7-C8 -117°; C5-C7-C8-C9 62°; C7-C8-C9-C10 83°,4.0
4,C3-C4-C5-O6 134°; C4-C5-C7-C8 -133°; C5-C7-C8-C9 66°; C7-C8-C9-C10 82°,4.0
5,C3-C4-C5-O6 130°; C4-C5-C7-C8 -178°; C5-C7-C8-C9 179°; C7-C8-C9-C10 -90°,5.2